A relaxed molecule, computed positions (Å). Atoms in the order of the SMILES, hydrogens last

C/C=C/P(=O)(OC)OC:

atom x y z
C1 -3.172 -1.363 -0.254
C2 -1.779 -1.040 0.173
C3 -1.097 0.043 -0.211
P4 0.557 0.296 0.363
O5 1.040 -0.706 1.313
O6 0.510 1.793 0.855
C7 1.686 2.341 1.468
O8 1.471 0.438 -0.933
C9 1.979 -0.766 -1.518
H10 -3.828 -1.426 0.614
H11 -3.205 -2.334 -0.748
H12 -3.565 -0.610 -0.934
H13 -1.290 -1.730 0.854
H14 -1.532 0.772 -0.885
H15 2.018 1.699 2.279
H16 1.404 3.315 1.853
H17 2.475 2.448 0.728
H18 2.497 -1.359 -0.768
H19 2.663 -0.464 -2.303
H20 1.166 -1.350 -1.948

Bonds of each atom but hydrogen, with their lengths:
C1: C2 1.492, H10 1.090, H11 1.090, H12 1.088
C2: C1 1.492, C3 1.336, H13 1.086
C3: C2 1.336, P4 1.769, H14 1.084
P4: C3 1.769, O5 1.463, O6 1.576, O8 1.592
O5: P4 1.463
O6: P4 1.576, C7 1.435
C7: O6 1.435, H15 1.086, H16 1.085, H17 1.087
O8: P4 1.592, C9 1.432
C9: O8 1.432, H18 1.087, H19 1.084, H20 1.089

Double bonds: C2=C3, P4=O5

Angles: C1–C2–C3 125°, C2–C3–P4 120°, C3–P4–O5 115°, C3–P4–O6 102°, C3–P4–O8 107°, O5–P4–O6 117°, O5–P4–O8 114°, O6–P4–O8 101°, P4–O6–C7 118°, P4–O8–C9 117°